Bonds broken and formed, calculated (isolated molecules, 298.15 K, bond dissociation enthalpies in kcal/mol, machine-learned potential, ±0.6 kcal/mol)

CP(C)C(=O)CCC(=O)C1CO1 + S → O=C(S)CCC(=O)C1CO1 + CPC; broken C-P in CP(C)C(=O)CCC(=O)C1CO1 66.0, S-H in S 90.9; formed C-S in O=C(S)CCC(=O)C1CO1 75.4, P-H in CPC 80.1; ΔH 156.9 - 155.5 = 1.4 kcal/mol

CP(C)C(=O)CCC=O + Cl → O=CCCl + CC(=O)P(C)C; broken C-C in CP(C)C(=O)CCC=O 79.0, Cl-H in Cl 103.0; formed C-Cl in O=CCCl 74.6, C-H in CC(=O)P(C)C 93.4; ΔH 182.0 - 168.0 = 14.0 kcal/mol

CS(=O)(=O)C(=O)CCC=O + ClCl → O=CCCl + CS(=O)(=O)C(=O)CCl; broken C-C in CS(=O)(=O)C(=O)CCC=O 78.1, Cl-Cl in ClCl 57.8; formed C-Cl in O=CCCl 74.6, C-Cl in CS(=O)(=O)C(=O)CCl 73.7; ΔH 135.9 - 148.3 = -12.4 kcal/mol

CS(=O)C(=O)CCC(=O)C1CO1 + F → CS(=O)C(=O)CCC(=O)F + C1CO1; broken C-C in CS(=O)C(=O)CCC(=O)C1CO1 91.2, F-H in F 136.3; formed C-F in CS(=O)C(=O)CCC(=O)F 122.1, C-H in C1CO1 103.9; ΔH 227.5 - 226.0 = 1.5 kcal/mol

CS(=O)C(=O)CCC(=O)[Si](C)(C)C + O → C[Si](C)(C)C(=O)CO + CC(=O)S(C)=O; broken C-C in CS(=O)C(=O)CCC(=O)[Si](C)(C)C 79.7, O-H in O 118.6; formed C-O in C[Si](C)(C)C(=O)CO 89.3, C-H in CC(=O)S(C)=O 95.7; ΔH 198.3 - 185.0 = 13.3 kcal/mol

CS(=O)C(=O)CCC(=O)c1ccc(N)cc1 + C → CC(=O)c1ccc(N)cc1 + CCC(=O)S(C)=O; broken C-C in CS(=O)C(=O)CCC(=O)c1ccc(N)cc1 86.6, C-H in C 104.7; formed C-C in CC(=O)c1ccc(N)cc1 84.3, C-H in CCC(=O)S(C)=O 101.8; ΔH 191.3 - 186.1 = 5.2 kcal/mol